Computed geometry and vibrations (gas phase, Å, at the energy minimum)

CC(=O)O/C=C(\C)c1ccncc1, C10H11NO2

Frequencies (harmonic, cm-1): 31, 46, 69, 81, 82, 148, 168, 213, 275, 298, 324, 386, 409, 447, 491, 565, 598, 619, 651, 677, 754, 786, 831, 880, 893, 941, 975, 980, 1004, 1010, 1024, 1063, 1071, 1090, 1104, 1120, 1166, 1247, 1253, 1254, 1324, 1352, 1374, 1410, 1420, 1445, 1480, 1487, 1496, 1502, 1535, 1594, 1645, 1715, 1821, 3040, 3067, 3101, 3142, 3155, 3172, 3174, 3185, 3201, 3207, 3241
Zero-point energy: 5.227 eV
Entropy at 298.15 K (vibrations below 60 cm^-1 counted as 60): 472.9 J/(mol K)
Rotational constants (GHz): 2.115, 0.359, 0.312

24
CC(=O)O/C=C(\C)c1ccncc1
C -2.12 3.91 -0.61
C -2.06 2.52 -0.07
O -2.93 1.96 0.54
O -0.86 1.95 -0.38
C -0.66 0.66 0.06
C 0.47 0.02 -0.25
C 1.58 0.66 -1.03
C 0.67 -1.37 0.24
C -0.40 -2.23 0.51
C -0.14 -3.51 0.97
N 1.09 -4.00 1.17
C 2.10 -3.18 0.89
C 1.95 -1.88 0.43
H -1.29 4.49 -0.22
H -3.06 4.37 -0.33
H -2.02 3.88 -1.70
H -1.46 0.25 0.66
H 1.91 0.01 -1.83
H 2.44 0.88 -0.40
H 1.24 1.60 -1.47
H -1.42 -1.92 0.34
H -0.96 -4.18 1.18
H 3.10 -3.59 1.05
H 2.83 -1.29 0.23

C=CC/C=N\C, C5H9N

Frequencies (harmonic, cm-1): 52, 98, 130, 206, 346, 417, 537, 564, 649, 845, 917, 948, 955, 991, 1022, 1054, 1104, 1138, 1162, 1232, 1326, 1352, 1417, 1438, 1454, 1481, 1494, 1520, 1688, 1716, 3027, 3042, 3074, 3104, 3106, 3113, 3146, 3158, 3241
Zero-point energy: 3.550 eV
Entropy at 298.15 K (vibrations below 60 cm^-1 counted as 60): 349.5 J/(mol K)
Rotational constants (GHz): 5.843, 2.535, 2.210

15
C=CC/C=N\C
C 1.14 -0.61 1.47
C 0.97 -1.25 0.32
C 0.47 -0.64 -0.96
C 0.40 0.86 -0.92
N -0.54 1.61 -0.50
C -1.74 1.00 0.05
H 0.93 0.45 1.57
H 1.50 -1.12 2.35
H 1.19 -2.31 0.27
H -0.51 -1.07 -1.20
H 1.13 -0.93 -1.77
H 1.28 1.39 -1.30
H -1.70 -0.08 0.17
H -1.93 1.45 1.03
H -2.58 1.26 -0.58